Electron affinities of radicals (calculated, gas phase, 298.15 K, ±0.6 kcal/mol):

radical,anion,electron affinity (kcal/mol)
C=C[CH]C(=O)C(=O)c1ccc(Cl)cc1,C=C[CH-]C(=O)C(=O)c1ccc(Cl)cc1,59.6